Computed positions (Å) and forces (eV/Å, ±0.009), distorted molecules. Atoms in the order of the SMILES, hydrogens last

**COC[C@H](O)Cc1ccc([N+](=O)[O-])cc1**

Energy above the relaxed shape: 1.941 eV

28
positions, forces
C -1.839 2.475 -1.973 4.602 0.018 0.254
O -1.974 1.260 -1.337 -3.256 1.362 2.291
C -1.199 0.255 -1.715 0.901 -0.779 -5.883
C -1.615 -1.008 -1.140 -0.475 -1.450 3.038
O -2.959 -1.286 -1.410 -0.214 -1.232 -0.650
C -1.468 -0.961 0.455 2.405 0.628 -1.825
C 0.003 -0.716 0.882 -1.435 -1.371 -0.330
C 0.400 0.559 1.251 -4.805 -1.135 -1.082
C 1.657 0.712 1.610 2.564 4.305 1.206
C 2.569 -0.256 1.670 1.260 -4.919 -1.198
N 3.963 -0.077 1.970 2.091 3.053 2.576
O 4.714 -1.047 2.057 -0.807 0.406 -0.627
O 4.357 1.107 2.330 -1.292 -2.658 -1.350
C 2.224 -1.621 1.312 -2.018 3.987 -0.047
C 0.932 -1.805 0.893 -0.919 2.399 0.647
H -1.910 2.378 -3.024 -0.537 -0.105 -1.258
H -0.722 2.797 -1.804 -1.698 -0.136 -0.330
H -2.428 3.247 -1.579 -1.165 0.521 0.655
H -0.181 0.468 -1.555 1.632 0.157 0.318
H -1.309 0.123 -2.941 0.386 0.220 2.484
H -1.022 -1.892 -1.462 -0.314 0.852 -0.227
H -3.525 -0.536 -1.280 0.126 0.678 0.169
H -1.823 -1.884 0.789 -0.490 -1.459 0.683
H -2.102 -0.186 0.800 -0.525 0.795 0.442
H -0.439 1.319 1.264 1.638 -0.535 0.010
H 1.964 1.727 1.815 0.414 -0.008 0.311
H 2.850 -2.408 1.231 2.344 -2.003 0.269
H 0.561 -2.749 0.672 -0.414 -1.590 -0.550

**C=C[C@H](CN)C[C@@H](C=C)OC(F)(F)F**

Energy above the relaxed shape: 5.411 eV

28
positions, forces
C 0.056 2.394 1.497 -0.094 0.942 -2.247
C 0.151 1.062 1.463 5.321 1.180 3.987
C -0.793 0.116 1.050 -0.344 -3.022 -0.276
C -1.559 -0.491 2.266 8.356 -9.304 -7.517
N -0.488 -1.182 3.087 -4.087 -4.954 -0.596
C -0.030 -0.986 0.069 -10.943 3.217 -0.854
C 0.429 -0.483 -1.131 3.600 7.360 -4.693
C 1.271 -1.392 -2.003 1.026 2.462 1.195
C 2.566 -1.121 -2.301 -1.638 -2.301 0.019
O -0.703 0.094 -1.939 -2.197 -4.211 3.238
C -0.689 1.155 -2.656 -1.545 -1.531 -0.507
F 0.290 1.038 -3.442 3.541 1.245 -3.475
F -1.818 1.155 -3.433 0.483 0.726 0.992
F -0.576 2.246 -1.966 -0.384 1.905 0.547
H 0.857 3.144 1.695 -0.650 -1.106 0.439
H -0.733 2.788 0.834 0.048 0.161 0.714
H 1.089 0.620 2.053 -1.791 0.795 -1.362
H -1.476 0.665 0.544 -2.449 1.240 -2.272
H -2.156 -1.343 1.861 0.064 0.849 0.348
H -2.026 0.036 2.813 -6.436 7.710 6.401
H -0.041 -0.590 3.706 0.621 1.270 1.847
H -1.099 -2.038 3.617 2.757 3.315 -1.254
H -0.737 -1.809 -0.055 -0.217 -0.012 -0.360
H 0.596 -1.323 0.624 8.181 -3.996 6.287
H 1.060 0.659 -0.978 -1.117 -3.490 0.134
H 0.686 -2.216 -2.241 -0.235 -1.864 -0.916
H 3.179 -1.895 -2.759 -0.191 0.281 -0.241
H 3.066 -0.260 -1.974 0.320 1.133 0.424

**CCCC(=S)C(=O)OC**

Energy above the relaxed shape: 3.046 eV

19
positions, forces
C 2.786 0.429 -0.945 1.767 -2.974 0.257
C 1.505 -0.216 -0.430 -0.814 -2.043 -3.005
C 0.991 0.240 0.920 6.149 -1.046 0.319
C -0.200 -0.501 1.288 1.410 7.684 -5.090
S -0.385 -1.456 2.375 -1.292 -6.404 6.507
C -1.251 0.191 0.540 -6.101 -0.508 -3.526
O -1.494 1.312 0.090 1.844 -2.440 1.925
O -2.269 -0.869 0.192 3.589 1.727 1.979
C -3.355 -0.345 -0.417 -5.152 0.249 1.168
H 2.743 1.451 -0.951 -0.290 2.647 -0.644
H 3.213 -0.029 -1.915 -1.213 0.909 1.292
H 3.610 0.220 -0.226 -0.465 -0.024 -0.159
H 1.813 -1.331 -0.287 -1.198 1.550 -0.698
H 0.663 -0.057 -1.295 1.805 -0.796 2.032
H 1.979 -0.051 1.543 -2.524 0.745 -0.466
H 0.970 1.304 0.856 -0.850 0.792 0.487
H -3.186 0.041 -1.386 0.367 0.522 -1.027
H -4.095 -1.220 -0.488 1.007 1.209 -0.141
H -4.001 0.492 0.201 1.963 -1.801 -1.210